Enthalpies of isomers (computed, gas phase, 298.15 K):

C5H10O5S2 (±0.9 kJ/mol):

isomer: enthalpy above the lowest of these (kJ/mol)
C[S@](=O)C[C@@H](C(=O)O)S(C)(=O)=O: 3.2
C[S@](=O)C[C@H](C(=O)O)S(C)(=O)=O: 0.0

C6H11NO5 (±0.9 kJ/mol):

CC(=O)OC[C@H](O)[C@@H](O)C(N)=O: 1.4
CC(=O)OC[C@H](O)[C@H](O)C(N)=O: 0.0

C3H5ClO2 (±0.7 kJ/mol):

OOC/C=C\Cl: 2.5
OOC/C=C/Cl: 0.0

C9H11N3O2 (±1 kJ/mol):

NC[C@H]1N[C@H]1c1ccc([N+](=O)[O-])cc1: 3.9
NC[C@H]1N[C@@H]1c1ccc([N+](=O)[O-])cc1: 0.0

C4H6O4S (±0.8 kJ/mol):

C[S@](=O)[C@H]1O[C@H]1C(=O)O: 6.1
C[S@](=O)[C@@H]1O[C@@H]1C(=O)O: 4.8
C[S@](=O)[C@@H]1O[C@H]1C(=O)O: 4.2
C[S@](=O)[C@H]1O[C@@H]1C(=O)O: 0.0

C11H8ClF3O (±1.1 kJ/mol):

O=C[C@H](Cl)/C=C\c1ccc(C(F)(F)F)cc1: 3.9
O=C[C@H](Cl)/C=C/c1ccc(C(F)(F)F)cc1: 0.0

C13H21N5O5S (±1.4 kJ/mol):

CCOc1cc(NN)nc(C(=O)O[C@H]2C[C@]2(N(C)C)S(N)(=O)=O)c1: 15.6
CCOc1cc(NN)nc(C(=O)O[C@H]2C[C@@]2(N(C)C)S(N)(=O)=O)c1: 0.0

C13H12O (±1 kJ/mol):

C#C/C=C\C(=O)Cc1ccc(C)cc1: 10.4
C#C/C=C/C(=O)Cc1ccc(C)cc1: 0.0